Enthalpies of isomers (computed, gas phase, 298.15 K, machine-learned potential, ±0.2 kcal/mol)

**C11H15NO2S**

| isomer | relative enthalpy (kcal/mol) |
| --- | --- |
| C/N=C(\Cc1ccc(C)cc1)S(C)(=O)=O | 0.0 |
| C/N=C(/Cc1ccc(C)cc1)S(C)(=O)=O | 2.6 |

**C5H7FO3**

| isomer | relative enthalpy (kcal/mol) |
| --- | --- |
| O=C(O)C/C=C\OCF | 0.0 |
| O=C(O)C/C=C/OCF | 1.1 |